# Conformers of CONC(=O)NP(C)C (computed, isolated molecules, atoms numbered as in the SMILES, hydrogens last, ±0.1 kcal/mol)

conformer: shape | energy above the lowest (kcal/mol)
1: C1-O2-N3-C4 -126°; O2-N3-C4-O5 -160°; N3-C4-N6-P7 175°; C4-N6-P7-C8 -51° | 0.00
2: C1-O2-N3-C4 -121°; O2-N3-C4-O5 -162°; N3-C4-N6-P7 175°; C4-N6-P7-C8 -179° | 2.40
3: C1-O2-N3-C4 -95°; O2-N3-C4-O5 26°; N3-C4-N6-P7 8°; C4-N6-P7-C8 138° | 3.59
4: C1-O2-N3-C4 -142°; O2-N3-C4-O5 -145°; N3-C4-N6-P7 16°; C4-N6-P7-C8 -113° | 3.89